Computed geometry (gas phase, Å, at the energy minimum)

26
C9H12N2O2S
H -3.65 0.02 -0.46
H 0.31 -2.42 -2.30
C -2.82 -0.24 0.18
H -0.18 -1.10 -3.39
N 1.35 1.10 0.90
C 1.24 2.32 0.30
O 1.33 0.59 -2.23
C -1.79 0.67 0.54
H 2.94 0.56 -0.30
C 0.98 -0.46 -1.72
C -0.86 0.11 1.37
C -0.03 -1.39 -2.35
C 0.39 0.74 1.92
H 0.87 0.07 2.63
O 0.43 3.16 0.62
H 1.97 2.47 -0.50
H 0.98 -1.62 -0.06
N 1.47 -0.88 -0.52
C 2.18 0.07 0.31
H 2.67 -0.49 1.11
H -0.97 -1.30 -1.81
S -1.25 -1.53 1.71
H -3.30 -2.34 0.65
H -1.72 1.69 0.21
C -2.66 -1.47 0.74
H 0.13 1.66 2.44

Structure: CC(=O)NCN(C=O)Cc1cccs1

25
C8H13NO3
H 0.99 -0.63 -2.54
H 1.29 1.42 0.60
O -2.02 -1.28 1.47
H -1.74 -2.42 -0.93
C 1.36 2.17 -1.49
O -1.48 -1.25 -2.57
C 0.88 -0.36 -1.49
H -0.87 1.37 2.38
C -1.06 -0.67 1.88
H 1.86 -0.44 -1.01
C 0.37 1.05 -1.38
O 0.20 -0.92 1.48
N 0.01 -1.35 -0.86
H -0.34 0.28 3.65
H -0.60 1.20 -1.84
H -0.32 -2.73 0.63
H 1.07 3.06 -2.03
H -0.06 2.58 0.17
C -1.10 0.43 2.89
H 1.37 -2.18 0.47
C 0.69 1.88 -0.17
H 2.40 1.90 -1.59
C 0.33 -1.88 0.42
C -1.15 -1.70 -1.49
H -2.09 0.49 3.33

Structure: CC(=O)OCN(C=O)CC1CC1

31
C12H15NO3
H 3.01 1.86 2.32
C -1.18 0.62 0.42
C 2.82 -0.28 2.30
H -1.21 1.48 1.07
C 1.97 0.04 -0.35
N -0.75 1.02 -0.88
H -0.52 -0.15 0.81
H -4.63 -1.14 1.15
C 2.48 -1.39 1.53
C -0.09 0.08 -1.78
C -0.91 2.31 -1.28
H 1.86 -0.53 -2.42
H -1.40 2.93 -0.51
O -1.77 -1.99 0.15
H 2.54 -2.38 1.96
O -0.56 2.75 -2.35
C -4.14 -1.60 0.29
C 1.43 0.22 -1.75
C -2.69 -1.22 0.28
H 1.70 1.21 -2.13
H -0.39 -0.92 -1.48
C 2.74 0.99 1.74
H 1.78 -2.10 -0.37
H -4.23 -2.67 0.33
H 3.15 -0.40 3.32
H 2.25 2.14 -0.01
H -0.46 0.28 -2.79
H -4.61 -1.22 -0.61
C 2.31 1.15 0.42
C 2.06 -1.23 0.22
O -2.54 0.12 0.41

Structure: CC(=O)OCN(C=O)CCc1ccccc1